Bond dissociation enthalpies of NCCOC(=O)C(N)S, calculated (isolated molecules, 298.15 K, some bonds left out, ±2 kJ/mol):

bond	radicals formed	bond dissociation enthalpy (kJ/mol)
C-N	[NH2] + [CH2]COC(=O)C(N)S	364.6
C-C	[CH2]N + [CH2]OC(=O)C(N)S	353.0
C-O	NCC[O] + NC(S)[C]=O	422.9
C-C	NCCO[C]=O + N[CH]S	346.3
C-N	NCCOC(=O)[CH]S + [NH2]	303.5
C-S	N[CH]C(=O)OCCN + [SH]	235.2
N-H	[NH]CCOC(=O)C(N)S + [H]	422.9
C-H	N[CH]COC(=O)C(N)S + [H]	375.9
C-H	NC[CH]OC(=O)C(N)S + [H]	418.6
C-H	NCCOC(=O)[C](N)S + [H]	333.9
N-H	[NH]C(S)C(=O)OCCN + [H]	424.3
S-H	NCCOC(=O)C(N)[S] + [H]	369.2